Geometry of CP(C)CC(=O)/N=C\CC#N, C7H11N2OP (computed, isolated molecules, Å, at the energy minimum)

22
CP(C)CC(=O)/N=C\CC#N
H -0.270 -2.814 1.193
C -0.441 2.848 -1.017
C 1.284 0.726 -0.435
N -2.556 -4.213 -0.476
C 0.454 -2.535 -0.798
H -0.173 0.858 2.175
C -0.672 -2.537 0.217
P -0.497 1.209 -0.199
H 0.462 -3.338 -1.529
H -1.394 2.099 1.868
H 0.382 3.457 -0.641
H 0.333 2.493 1.719
H -1.092 -1.533 0.309
H 1.936 1.425 0.089
H -0.331 2.720 -2.093
N 1.390 -1.683 -0.843
H -1.380 3.368 -0.833
H 1.496 0.738 -1.503
C -1.732 -3.469 -0.154
C 1.483 -0.655 0.116
C -0.421 1.721 1.558
O 1.740 -0.886 1.276

Rotational constants (GHz): 1.382, 0.536, 0.465